Bond strengths, computed (isolated molecules, 298.15 K, from a machine-learned potential, ±0.5 kcal/mol):

C=Cc1nc2ccc(C#N)cc2[nH]1:

bond	radicals formed	bond dissociation enthalpy (kcal/mol)
C-C	[CH]=C + N#Cc1ccc2n[c][nH]c2c1	122.7
C-C	C=Cc1nc2cc[c]cc2[nH]1 + [C]#N	134.7
C-H	[CH]=Cc1nc2ccc(C#N)cc2[nH]1 + [H]	110.8
C-H	C=[C]c1nc2ccc(C#N)cc2[nH]1 + [H]	107.1
C-H	C=Cc1nc2[c]cc(C#N)cc2[nH]1 + [H]	115.3
C-H	C=Cc1nc2c[c]c(C#N)cc2[nH]1 + [H]	114.9
C-H	C=Cc1nc2ccc(C#N)[c]c2[nH]1 + [H]	115.2
N-H	C=CC1=Nc2ccc(C#N)cc2[N]1 + [H]	98.4

Nc1ccc(C=CCCl)cc1:

bond	radicals formed	bond dissociation enthalpy (kcal/mol)
C-N	[NH2] + ClCC=Cc1cc[c]cc1	104.9
C-C	Nc1cc[c]cc1 + [CH]=CCCl	118.7
C-C	[CH]=Cc1ccc(N)cc1 + [CH2]Cl	99.7
C-Cl	[CH2]C=Cc1ccc(N)cc1 + [Cl]	65.1
N-H	[NH]c1ccc(C=CCCl)cc1 + [H]	89.3
C-H	Nc1[c]cc(C=CCCl)cc1 + [H]	113.2
C-H	Nc1c[c]c(C=CCCl)cc1 + [H]	112.8
C-H	Nc1ccc([C]=CCCl)cc1 + [H]	104.0
C-H	Nc1ccc(C=[C]CCl)cc1 + [H]	108.6
C-H	Nc1ccc(C=C[CH]Cl)cc1 + [H]	79.6